**Reaction enthalpies from bond strengths (computed, gas phase, 298.15 K, bond dissociation enthalpies in kJ/mol, from a machine-learned potential, ±3 kJ/mol)**

COC(=O)C=C(c1ccc([N+](=O)[O-])cc1)C1CC1 + ClCl (chlorine) -> Cl (hydrogen chloride) + COC(=O)C=C(c1ccc([N+](=O)[O-])c(Cl)c1)C1CC1; broken H-C in COC(=O)C=C(c1ccc([N+](=O)[O-])cc1)C1CC1 483.4, Cl-Cl in ClCl (chlorine) 242.0; formed H-Cl in Cl (hydrogen chloride) 431.1, C-Cl in COC(=O)C=C(c1ccc([N+](=O)[O-])c(Cl)c1)C1CC1 386.5; ΔH 725.4 - 817.6 = -92.2 kJ/mol

COCC(=CCC(=O)O)C1CC1 + Cl (hydrogen chloride) -> COC(Cl)C(=CCC(=O)O)C1CC1 + [H][H] (hydrogen); broken C-H in COCC(=CCC(=O)O)C1CC1 345.7, Cl-H in Cl (hydrogen chloride) 431.1; formed C-Cl in COC(Cl)C(=CCC(=O)O)C1CC1 293.1, H-H in [H][H] (hydrogen) 435.4; ΔH 776.8 - 728.5 = 48.3 kJ/mol